Enthalpies of isomers (computed, gas phase, 298.15 K)

C5H10N2O (±0.8 kJ/mol):

isomer: relative enthalpy (kJ/mol)
CN(C)/C=C/C(N)=O: 0
CN(C)/C=C\C(N)=O: 22

C7H7BN2O2 (±2 kJ/mol):

OB(O)c1cccc2nc[nH]c12: 0
OB(O)c1cnc2[nH]ccc2c1: 29

C11H13ClO (±1 kJ/mol):

COC/C=C/c1cccc(CCl)c1: 0
COC/C=C\c1cccc(CCl)c1: 3

C9H18ClNO (±0.9 kJ/mol):

CCOC[C@@H](C)[C@@H]1C[C@@H](Cl)CN1: 0
CCOC[C@@H](C)[C@H]1C[C@H](Cl)CN1: 2
CCOC[C@@H](C)[C@@H]1C[C@H](Cl)CN1: 4
CCOC[C@@H](C)[C@H]1C[C@@H](Cl)CN1: 7

C8H12ClF4NO2 (±1.1 kJ/mol):

CCO[C@@]1(F)CCN[C@H](Cl)[C@H]1OC(F)(F)F: 0
CCO[C@@]1(F)CCN[C@@H](Cl)[C@H]1OC(F)(F)F: 0
CCO[C@@]1(F)CCN[C@H](Cl)[C@@H]1OC(F)(F)F: 8
CCO[C@@]1(F)CCN[C@@H](Cl)[C@@H]1OC(F)(F)F: 10

C12H16 (±0.9 kJ/mol):

C/C=C/c1cccc(C(C)C)c1: 0
C/C=C\c1cccc(C(C)C)c1: 7